Computed acidities (gas phase, 298.15 K, ±0.5 kcal/mol):

C#CCCC=C=C:

ion formed: atom; deprotonation enthalpy (kcal/mol)
[C-]#CCCC=C=C: C; 377.5

C#CCCC=C=CCC(C)=O:

C#CCCC=C=C[CH-]C(C)=O: C; 350.2
C#CCCC=C=CCC([CH2-])=O: C; 361.9
[C-]#CCCC=C=CCC(C)=O: C; 370.1